Conformers (computed, isolated molecules, atoms numbered as in the SMILES, hydrogens last, machine-learned potential, ±0.1 kcal/mol)

**CC[C@H]1CC[C@@H](Oc2ccccc2)CC1**

conformer	shape	ΔE (kcal/mol)
1	C1-C2-C3-C4 63°; C5-C6-O7-C8 -78°; C6-O7-C8-C9 178°; C2 on C3 equatorial; O7 on C6 axial	0.00
2	C1-C2-C3-C4 63°; C5-C6-O7-C8 -163°; C6-O7-C8-C9 -178°; C2 on C3 equatorial; O7 on C6 axial	0.00
3	C1-C2-C3-C4 -63°; C5-C6-O7-C8 -160°; C6-O7-C8-C9 1°; C2 on C3 equatorial; O7 on C6 axial	0.82
4	C1-C2-C3-C4 173°; C5-C6-O7-C8 -160°; C6-O7-C8-C9 -179°; C2 on C3 axial; O7 on C6 equatorial	1.39
5	C1-C2-C3-C4 61°; C5-C6-O7-C8 -160°; C6-O7-C8-C9 1°; C2 on C3 axial; O7 on C6 equatorial	1.40

**CC[C@H]1CC[C@@H](S(C)(=O)=O)CC1**

conformer	shape	ΔE (kcal/mol)
1	C1-C2-C3-C4 64°; C5-C6-S7-C8 -66°; C2 on C3 equatorial; S7 on C6 axial	0.00
2	C1-C2-C3-C4 -63°; C5-C6-S7-C8 -66°; C2 on C3 equatorial; S7 on C6 axial	0.72
3	C1-C2-C3-C4 173°; C5-C6-S7-C8 57°; C2 on C3 equatorial; S7 on C6 axial	2.15
4	C1-C2-C3-C4 -62°; C5-C6-S7-C8 81°; C2 on C3 equatorial; S7 on C6 axial	2.89
5	C1-C2-C3-C4 59°; C5-C6-S7-C8 180°	3.59

**CC[C@H]1CC[C@H](S(C)(=O)=O)CC1**

conformer	shape	ΔE (kcal/mol)
1	C1-C2-C3-C4 174°; C5-C6-S7-C8 62°; C2 on C3 equatorial; S7 on C6 equatorial	0.00
2	C1-C2-C3-C4 174°; C5-C6-S7-C8 176°; C2 on C3 equatorial; S7 on C6 equatorial	0.01
3	C1-C2-C3-C4 63°; C5-C6-S7-C8 -64°; C2 on C3 equatorial; S7 on C6 equatorial	0.22
4	C1-C2-C3-C4 -62°; C5-C6-S7-C8 -64°; C2 on C3 equatorial; S7 on C6 equatorial	1.06
5	C1-C2-C3-C4 58°; C5-C6-S7-C8 58°	5.22

**CC[C@H]1CC[C@H](S)CC1**

conformer	shape	ΔE (kcal/mol)
1	C1-C2-C3-C4 174°; C5-C6-S7-H21 -62°; C2 on C3 equatorial; S7 on C6 equatorial	0.00
2	C1-C2-C3-C4 63°; C5-C6-S7-H21 60°; C2 on C3 equatorial; S7 on C6 equatorial	0.19
3	C1-C2-C3-C4 174°; C5-C6-S7-H21 59°; C2 on C3 equatorial; S7 on C6 equatorial	0.20
4	C1-C2-C3-C4 -63°; C5-C6-S7-H21 -62°; C2 on C3 equatorial; S7 on C6 equatorial	0.88
5	C1-C2-C3-C4 -62°; C5-C6-S7-H21 58°; C2 on C3 equatorial; S7 on C6 equatorial	1.06